Electron affinities of radicals (calculated, gas phase, 298.15 K, ±0.5 kcal/mol):

radical: anion; electron affinity (kcal/mol)
NC(=O)c1cccc([S])n1: NC(=O)c1cccc([S-])n1; 68.0
[NH]C(=O)c1cccc(S)n1: [NH-]C(=O)c1cccc(S)n1; 71.6